Bonds broken and formed (calculated, gas phase, 298.15 K, bond dissociation enthalpies in kcal/mol, ±0.5 kcal/mol):

naphthalene, c1ccc2ccccc2c1 + hydrogen chloride, Cl → Clc1ccc2ccccc2c1 + hydrogen, [H][H]
Broken: C-H in naphthalene, c1ccc2ccccc2c1 112.8, Cl-H in hydrogen chloride, Cl 103.0
Formed: C-Cl in Clc1ccc2ccccc2c1 97.1, H-H in hydrogen, [H][H] 104.1
ΔH = 215.8 - 201.2 = 14.6 kcal/mol

N#Cc1cnccc1CN + ammonia, N → N#Cc1cnccc1N + methylamine, CN
Broken: C-C in N#Cc1cnccc1CN 98.2, N-H in ammonia, N 107.2
Formed: C-N in N#Cc1cnccc1N 110.9, C-H in methylamine, CN 92.7
ΔH = 205.4 - 203.6 = 1.8 kcal/mol